## Conformers (computed, isolated molecules, atoms numbered as in the SMILES, hydrogens last, ±0.4 kJ/mol)

### C#CC(=C)CO/C=C/c1ccc(C)cc1

| conformer | shape | energy above the lowest (kJ/mol) |
| --- | --- | --- |
| 1 | C2-C3-C5-O6 180°; C3-C5-O6-C7 -178°; C5-O6-C7-C8 -1°; C7-C8-C9-C10 158° | 0.00 |
| 2 | C2-C3-C5-O6 -177°; C3-C5-O6-C7 83°; C5-O6-C7-C8 -9°; C7-C8-C9-C10 154° | 0.67 |
| 3 | C2-C3-C5-O6 -176°; C3-C5-O6-C7 79°; C5-O6-C7-C8 -176°; C7-C8-C9-C10 -21° | 3.81 |
| 4 | C2-C3-C5-O6 -63°; C3-C5-O6-C7 178°; C5-O6-C7-C8 0°; C7-C8-C9-C10 158° | 4.60 |
| 5 | C2-C3-C5-O6 48°; C3-C5-O6-C7 76°; C5-O6-C7-C8 -1°; C7-C8-C9-C10 160° | 6.17 |

### C#CC(=C)CO/C=C\c1ccc(C)cc1

| conformer | shape | energy above the lowest (kJ/mol) |
| --- | --- | --- |
| 1 | C2-C3-C5-O6 176°; C3-C5-O6-C7 -81°; C5-O6-C7-C8 161°; C7-C8-C9-C10 -176° | 0.00 |
| 2 | C2-C3-C5-O6 177°; C3-C5-O6-C7 -80°; C5-O6-C7-C8 170°; C7-C8-C9-C10 0° | 0.10 |
| 3 | C2-C3-C5-O6 176°; C3-C5-O6-C7 -80°; C5-O6-C7-C8 171°; C7-C8-C9-C10 180° | 0.16 |
| 4 | C2-C3-C5-O6 -177°; C3-C5-O6-C7 -170°; C5-O6-C7-C8 -174°; C7-C8-C9-C10 -173° | 4.12 |
| 5 | C2-C3-C5-O6 177°; C3-C5-O6-C7 171°; C5-O6-C7-C8 174°; C7-C8-C9-C10 172° | 4.18 |

### C[Si](C)(C)NC(=S)NF

| conformer | shape | energy above the lowest (kJ/mol) |
| --- | --- | --- |
| 1 | C1-Si2-N5-C6 62°; Si2-N5-C6-S7 0°; N5-C6-N8-F9 27° | 0.00 |
| 2 | C1-Si2-N5-C6 154°; Si2-N5-C6-S7 -162°; N5-C6-N8-F9 37° | 13.42 |
| 3 | C1-Si2-N5-C6 64°; Si2-N5-C6-S7 -2°; N5-C6-N8-F9 -174° | 30.63 |
| 4 | C1-Si2-N5-C6 -172°; Si2-N5-C6-S7 153°; N5-C6-N8-F9 -177° | 35.30 |

### Cc1ccccc1SCc1ccc(Cl)c2c1CCSC2

| conformer | shape | energy above the lowest (kJ/mol) |
| --- | --- | --- |
| 1 | C6-C7-S8-C9 80°; C7-S8-C9-C10 65°; S8-C9-C10-C11 -97° | 0.00 |
| 2 | C6-C7-S8-C9 76°; C7-S8-C9-C10 60°; S8-C9-C10-C11 -99° | 0.07 |
| 3 | C6-C7-S8-C9 97°; C7-S8-C9-C10 -52°; S8-C9-C10-C11 103° | 1.42 |
| 4 | C6-C7-S8-C9 94°; C7-S8-C9-C10 -54°; S8-C9-C10-C11 104° | 1.48 |
| 5 | C6-C7-S8-C9 95°; C7-S8-C9-C10 -58°; S8-C9-C10-C11 96° | 2.61 |

### CC(=N)OCC1CC1

| conformer | shape | energy above the lowest (kJ/mol) |
| --- | --- | --- |
| 1 | C1-C2-O4-C5 179°; C2-O4-C5-C6 178°; O4-C5-C6-C7 -152° | 0.00 |
| 2 | C1-C2-O4-C5 179°; C2-O4-C5-C6 80°; O4-C5-C6-C7 144° | 0.59 |
| 3 | C1-C2-O4-C5 179°; C2-O4-C5-C6 -95°; O4-C5-C6-C7 157° | 2.14 |
| 4 | C1-C2-O4-C5 180°; C2-O4-C5-C6 178°; O4-C5-C6-C7 35° | 3.44 |
| 5 | C1-C2-O4-C5 179°; C2-O4-C5-C6 -179°; O4-C5-C6-C7 -83° | 9.47 |

### CO[C@@]1(C(F)(F)F)CS[C@H]([N+](=O)[O-])[C@H](C(=O)Nc2ccc(F)s2)C1

| conformer | shape | energy above the lowest (kJ/mol) |
| --- | --- | --- |
| 1 | C1-O2-C3-C4 -79°; O2-C3-C4-F5 -172°; S9-C10-N11-O12 -50°; C10-C14-C15-O16 -89°; C14-C15-N17-C18 -176°; O2 on C3 axial; C4 on C3 equatorial; N11 on C10 axial; C15 on C14 equatorial | 0.00 |
| 2 | C1-O2-C3-C4 -78°; O2-C3-C4-F5 69°; S9-C10-N11-O12 103°; C10-C14-C15-O16 91°; C14-C15-N17-C18 177°; O2 on C3 axial; C4 on C3 equatorial; N11 on C10 axial; C15 on C14 equatorial | 3.92 |
| 3 | C1-O2-C3-C4 73°; O2-C3-C4-F5 171°; S9-C10-N11-O12 101°; C10-C14-C15-O16 99°; C14-C15-N17-C18 178°; O2 on C3 axial; C4 on C3 equatorial; N11 on C10 axial; C15 on C14 equatorial; hydrogen bond N17-H···O13 2.21 Å | 7.67 |
| 4 | C1-O2-C3-C4 -73°; O2-C3-C4-F5 66°; S9-C10-N11-O12 -161°; C10-C14-C15-O16 -106°; C14-C15-N17-C18 -177°; hydrogen bond N17-H···O12 2.09 Å | 9.91 |
| 5 | C1-O2-C3-C4 67°; O2-C3-C4-F5 -70°; S9-C10-N11-O12 -47°; C10-C14-C15-O16 -99°; C14-C15-N17-C18 -175°; O2 on C3 axial; C4 on C3 equatorial; N11 on C10 axial; C15 on C14 equatorial | 12.79 |